Computed conformers (gas phase, atoms numbered as in the SMILES, hydrogens last, ±0.4 kJ/mol)

C=C[C@@H](S/C=C\C(C)=O)c1ccc(F)cc1

conformer: shape, energy above the lowest (kJ/mol)
1: C1-C2-C3-S4 116°; C2-C3-S4-C5 -60°; C3-S4-C5-C6 -176°; C5-C6-C7-C8 0°; C2-C3-C10-C11 -60°, 0.0
2: C1-C2-C3-S4 -127°; C2-C3-S4-C5 -172°; C3-S4-C5-C6 177°; C5-C6-C7-C8 -1°; C2-C3-C10-C11 109°, 1.7
3: C1-C2-C3-S4 111°; C2-C3-S4-C5 175°; C3-S4-C5-C6 177°; C5-C6-C7-C8 1°; C2-C3-C10-C11 111°, 2.6
4: C1-C2-C3-S4 118°; C2-C3-S4-C5 75°; C3-S4-C5-C6 -172°; C5-C6-C7-C8 -1°; C2-C3-C10-C11 177°, 5.7

C=C[C@@H](S/C=C\C(C)C)[N+](=O)[O-]

1: C1-C2-C3-S4 116°; C2-C3-S4-C5 -178°; C3-S4-C5-C6 -136°; C5-C6-C7-C8 136°; C2-C3-N10-O11 134°, 0.0
2: C1-C2-C3-S4 117°; C2-C3-S4-C5 49°; C3-S4-C5-C6 -142°; C5-C6-C7-C8 136°; C2-C3-N10-O11 -46°, 1.0
3: C1-C2-C3-S4 117°; C2-C3-S4-C5 55°; C3-S4-C5-C6 103°; C5-C6-C7-C8 112°; C2-C3-N10-O11 152°, 1.2
4: C1-C2-C3-S4 115°; C2-C3-S4-C5 51°; C3-S4-C5-C6 105°; C5-C6-C7-C8 -127°; C2-C3-N10-O11 -35°, 1.2
5: C1-C2-C3-S4 116°; C2-C3-S4-C5 172°; C3-S4-C5-C6 70°; C5-C6-C7-C8 124°; C2-C3-N10-O11 122°, 5.4

C=C[C@@H](S/C=C/C(C)C)c1ccc(F)cc1

1: C1-C2-C3-S4 109°; C2-C3-S4-C5 174°; C3-S4-C5-C6 -115°; C5-C6-C7-C8 122°; C2-C3-C10-C11 119°, 0.0
2: C1-C2-C3-S4 107°; C2-C3-S4-C5 171°; C3-S4-C5-C6 -119°; C5-C6-C7-C8 2°; C2-C3-C10-C11 123°, 0.9
3: C1-C2-C3-S4 110°; C2-C3-S4-C5 172°; C3-S4-C5-C6 127°; C5-C6-C7-C8 120°; C2-C3-C10-C11 -61°, 1.1
4: C1-C2-C3-S4 112°; C2-C3-S4-C5 -61°; C3-S4-C5-C6 133°; C5-C6-C7-C8 122°; C2-C3-C10-C11 118°, 2.2
5: C1-C2-C3-S4 117°; C2-C3-S4-C5 -61°; C3-S4-C5-C6 179°; C5-C6-C7-C8 -119°; C2-C3-C10-C11 119°, 3.1

C=C[C@@H](S/C=C\C(C)C)c1ccc(F)cc1

1: C1-C2-C3-S4 116°; C2-C3-S4-C5 -62°; C3-S4-C5-C6 179°; C5-C6-C7-C8 114°; C2-C3-C10-C11 -61°, 0.0
2: C1-C2-C3-S4 116°; C2-C3-S4-C5 -61°; C3-S4-C5-C6 171°; C5-C6-C7-C8 104°; C2-C3-C10-C11 117°, 0.1
3: C1-C2-C3-S4 110°; C2-C3-S4-C5 172°; C3-S4-C5-C6 -155°; C5-C6-C7-C8 -102°; C2-C3-C10-C11 107°, 1.4
4: C1-C2-C3-S4 110°; C2-C3-S4-C5 175°; C3-S4-C5-C6 -175°; C5-C6-C7-C8 129°; C2-C3-C10-C11 -67°, 1.9
5: C1-C2-C3-S4 117°; C2-C3-S4-C5 69°; C3-S4-C5-C6 113°; C5-C6-C7-C8 -121°; C2-C3-C10-C11 155°, 3.6

C=C[C@@H](S/C=C/C(C)C)c1ccc(OC)cc1

1: C1-C2-C3-S4 112°; C2-C3-S4-C5 -61°; C3-S4-C5-C6 -138°; C5-C6-C7-C8 -122°; C2-C3-C10-C11 -60°, 0.0
2: C1-C2-C3-S4 108°; C2-C3-S4-C5 173°; C3-S4-C5-C6 137°; C5-C6-C7-C8 6°; C2-C3-C10-C11 120°, 2.2
3: C1-C2-C3-S4 -7°; C2-C3-S4-C5 176°; C3-S4-C5-C6 -119°; C5-C6-C7-C8 1°; C2-C3-C10-C11 126°, 2.5
4: C1-C2-C3-S4 114°; C2-C3-S4-C5 -58°; C3-S4-C5-C6 148°; C5-C6-C7-C8 128°; C2-C3-C10-C11 125°, 3.0
5: C1-C2-C3-S4 118°; C2-C3-S4-C5 74°; C3-S4-C5-C6 106°; C5-C6-C7-C8 116°; C2-C3-C10-C11 177°, 4.0

C=C[C@@H](S/C=C\C(C)C)c1ccc(OC)cc1

1: C1-C2-C3-S4 113°; C2-C3-S4-C5 -62°; C3-S4-C5-C6 -151°; C5-C6-C7-C8 138°; C2-C3-C10-C11 -60°, 0.0
2: C1-C2-C3-S4 -125°; C2-C3-S4-C5 -171°; C3-S4-C5-C6 156°; C5-C6-C7-C8 102°; C2-C3-C10-C11 103°, 1.3
3: C1-C2-C3-S4 116°; C2-C3-S4-C5 -61°; C3-S4-C5-C6 178°; C5-C6-C7-C8 111°; C2-C3-C10-C11 -60°, 1.5
4: C1-C2-C3-S4 115°; C2-C3-S4-C5 -60°; C3-S4-C5-C6 160°; C5-C6-C7-C8 111°; C2-C3-C10-C11 118°, 2.0
5: C1-C2-C3-S4 -137°; C2-C3-S4-C5 60°; C3-S4-C5-C6 125°; C5-C6-C7-C8 114°; C2-C3-C10-C11 129°, 4.2